Isomers, calculated (isolated molecules, 298.15 K)

C13H15NO2 (±0.3 kcal/mol):

isomer	ΔH relative to the lowest isomer listed (kcal/mol)
C=C(C)C(=O)/C=C/[C@H](O)c1ccc(N)cc1	0.0
C=C(C)C(=O)/C=C\[C@H](O)c1ccc(N)cc1	0.8

C6H5NO (±0.18 kcal/mol):

isomer	ΔH relative to the lowest isomer listed (kcal/mol)
C#C[C@H]1O[C@H]1CC#N	0.0
C#C[C@H]1O[C@@H]1CC#N	0.7

C9H15NO2 (±0.5 kcal/mol):

isomer	ΔH relative to the lowest isomer listed (kcal/mol)
CC(=O)N/C=C\C(=O)CC(C)C	0.0
CC(C)(C)/C=C/C(=O)CC(N)=O	3.2
CC(=O)N/C=C(\O)CC1CCC1	23.9
CC(=O)CCC(=O)/C=C/N(C)C	24.5
CC(=O)NC/C(O)=C/C1CCC1	25.6
C=C(C)C(CCC#N)(OC)OC	42.9
C=CCC(CCC#N)(OC)OC	47.0
COC(CCC#N)(OC)C1CC1	51.5

C7H11F2NO (±0.5 kcal/mol):

isomer	ΔH relative to the lowest isomer listed (kcal/mol)
CC(C)CC(=O)/N=C/C(F)F	0.0
C=CCN(C)C(=O)CC(F)F	0.2
CN(C)/C=C/C(=O)CC(F)F	5.4
CC(=O)CN(C)/C=C/C(F)F	10.9
CN(C)CC(=O)/C=C/C(F)F	19.5
C=C[C@H](N/C=C\CO)C(F)F	25.5
C=C[C@H](OC/C=C\N)C(F)F	26.3
C=C(CN)CO/C=C/C(F)F	28.2
C=C[C@H](N)OC/C=C/C(F)F	28.3
C=CO[C@H](/C=C/CN)C(F)F	29.8
C=C(CO/C=C/CN)C(F)F	31.2
C=C[C@H](N/C=C\OC)C(F)F	34.8